# Reaction thermochemistry (computed, gas phase, 298.15 K, machine-learned potential, ±0.6 kcal/mol)

reaction: ΔH (kcal/mol), Gibbs energy of reaction (kcal/mol)
- Nc1nc(Cl)no1 + Br (hydrogen bromide) → Nc1nc(Br)no1 + Cl (hydrogen chloride): -0.6, -0.7
- CSSCC(C)O → CSSCC(C)=O + [H][H] (hydrogen): 16.3, 6.7
- CSSC(Cl)C(C)=O + Cl (hydrogen chloride) → CSSCC(C)=O + ClCl (chlorine): 26.5, 25.7
- FCc1cc(Cl)n[nH]1 + Cl (hydrogen chloride) → FCc1ccn[nH]1 + ClCl (chlorine): 27.5, 27.0
- FC(Cl)c1ccn[nH]1 + Cl (hydrogen chloride) → FCc1ccn[nH]1 + ClCl (chlorine): 29.6, 28.9
- O=[N+]([O-])c1nccc(S)n1 + O (water) → Sc1ccncn1 + O[N+](=O)[O-] (nitric acid): 24.1, 22.8
- Sc1ncncc1Cl + Cl (hydrogen chloride) → Sc1ccncn1 + ClCl (chlorine): 27.7, 27.0
- CCC(C)(O)C(=O)OC → COC(=O)C1(O)CCC1 + [H][H] (hydrogen): 35.3, 28.1
- COC(=O)C1=CCC1 + O (water) → COC(=O)C1(O)CCC1: -16.2, -4.1
- CC(C)(C)C1CC(Cl)CO1 + Cl (hydrogen chloride) → CC(C)(C)C1CCCO1 + ClCl (chlorine): 30.5, 30.0
- CC(C)(C)C1(Cl)CCCO1 + Cl (hydrogen chloride) → CC(C)(C)C1CCCO1 + ClCl (chlorine): 35.6, 35.1
- CC(Cl)c1cccnn1 + Cl (hydrogen chloride) → CCc1cccnn1 + ClCl (chlorine): 29.7, 28.9
- CC (ethane) + Cc1cccnn1 → CCc1cccnn1 + C (methane): -2.6, -1.3
- C#CS (mercaptoacetylene) + CCS → SC#CCS + C (methane): -4.6, -4.1
- SC#CC(S)Cl + Cl (hydrogen chloride) → SC#CCS + ClCl (chlorine): 24.9, 24.3